Conformers of N#CC[C@@H](CC=O)CCC(=O)O (computed, gas phase, atoms numbered as in the SMILES, hydrogens last, from a machine-learned potential, ±0.4 kJ/mol)

conformer: shape | ΔE (kJ/mol)
1: C2-C3-C4-C5 -62°; C3-C4-C5-C6 -68°; C4-C5-C6-O7 -3°; C3-C4-C8-C9 162°; C4-C8-C9-C10 -71° | 0.00
2: C2-C3-C4-C5 -65°; C3-C4-C5-C6 -68°; C4-C5-C6-O7 -2°; C3-C4-C8-C9 55°; C4-C8-C9-C10 58° | 0.58
3: C2-C3-C4-C5 -65°; C3-C4-C5-C6 -67°; C4-C5-C6-O7 -2°; C3-C4-C8-C9 58°; C4-C8-C9-C10 171° | 1.34
4: C2-C3-C4-C5 -50°; C3-C4-C5-C6 -67°; C4-C5-C6-O7 -4°; C3-C4-C8-C9 -63°; C4-C8-C9-C10 87° | 2.93
5: C2-C3-C4-C5 56°; C3-C4-C5-C6 65°; C4-C5-C6-O7 -2°; C3-C4-C8-C9 -177°; C4-C8-C9-C10 -54° | 3.74